## Geometry (computed, gas phase, Å, at the energy minimum)

25
C10H12FNO
C -0.87 2.52 -0.93
H -0.47 4.42 -1.79
H 0.95 -0.80 3.47
O -1.08 1.84 -1.92
C -1.11 4.01 -1.02
H -0.61 -0.19 -1.18
C 0.30 0.60 1.99
H 0.72 -2.76 1.97
F -0.82 4.66 0.18
H -2.15 4.19 -1.27
H 2.08 -3.16 -0.73
C 1.25 -2.99 -1.41
C 0.61 -0.67 2.45
C 0.04 -1.61 0.30
N -0.45 2.08 0.28
H 0.39 1.45 2.65
H -0.28 -3.68 -0.06
C -0.27 -0.33 -0.17
H -0.33 2.80 0.97
C 0.48 -1.77 1.61
H 1.17 -3.85 -2.08
H -0.87 -2.63 -1.33
C -0.05 -2.78 -0.63
H 1.48 -2.12 -2.02
C -0.14 0.77 0.68

Structure: CCc1cccc(NC(=O)CF)c1

31
C11H15NO3S
C 1.82 -1.05 -1.57
H 0.37 -3.99 -0.73
C -2.75 2.01 0.56
C -1.94 1.43 3.16
C -0.35 -0.69 -0.59
H -2.25 0.98 4.10
S -3.32 1.25 2.07
H 2.44 -3.09 -1.74
H 2.87 0.39 -2.76
H 3.57 -1.22 -2.79
O -4.41 2.03 2.57
H -1.73 2.48 3.29
C 1.66 -2.42 -1.42
C 3.10 -0.48 -2.14
H 3.63 0.69 -0.39
C 4.07 -0.07 -1.03
C -0.51 -2.07 -0.43
C 0.81 -0.18 -1.16
H 4.33 -0.93 -0.41
H -2.63 3.07 0.74
H -2.21 -0.38 0.23
H -3.58 1.85 -0.14
C -1.44 1.46 0.00
O -0.54 2.23 -0.27
H 0.92 0.89 -1.28
H -1.09 0.89 2.75
N -1.42 0.12 -0.15
O -3.51 -0.15 1.81
H -1.42 -2.46 0.01
C 0.50 -2.93 -0.85
H 4.99 0.33 -1.45

Structure: CCc1cccc(NC(=O)CS(C)(=O)=O)c1

26
C10H13NOS
C 0.74 1.61 1.05
H -0.67 -1.19 -0.24
H -2.40 -0.36 -2.25
H 3.45 -2.93 0.94
H -3.87 0.63 0.25
H 1.70 1.99 1.36
C 0.64 0.31 0.54
O 1.15 -2.41 -0.47
C -0.60 -0.18 0.14
C 2.01 -1.69 -0.01
C -3.06 0.08 -0.23
H -3.12 1.24 -2.06
C -1.74 0.61 0.25
H 4.79 -0.50 -0.79
H 2.66 0.02 0.80
S 4.79 -1.07 0.42
H -4.15 -0.19 -2.09
H -0.31 3.40 1.55
C -0.39 2.40 1.16
C -1.63 1.91 0.76
H -2.52 2.52 0.84
C 3.44 -2.23 0.10
C -3.20 0.20 -1.75
H 3.63 -2.81 -0.80
N 1.83 -0.43 0.47
H -3.16 -0.96 0.06

Structure: CCc1cccc(NC(=O)CS)c1

29
C11H15NOS
C 0.48 0.96 -0.38
H -1.55 3.95 0.34
H -1.16 -2.77 1.73
H -1.99 0.59 -3.32
H -0.42 3.22 1.48
C -0.50 3.91 0.64
O 1.86 -0.75 1.51
H 1.42 3.45 -0.20
N 0.55 -1.49 -0.21
C 1.36 -1.65 0.86
C 1.68 -3.10 1.22
C -0.01 2.10 -1.02
H 0.18 -2.35 -0.59
H 1.18 1.06 0.44
H -0.21 4.90 0.99
H 1.89 -3.13 2.28
C 0.08 -0.30 -0.80
C -0.87 -3.80 1.93
C -1.30 0.70 -2.50
H 0.30 4.18 -1.34
H -0.53 -3.90 2.96
C -0.90 1.96 -2.08
H -1.28 2.84 -2.58
H 2.58 -3.39 0.69
H -1.72 -4.46 1.76
C -0.81 -0.43 -1.86
C 0.38 3.47 -0.52
H -1.12 -1.42 -2.19
S 0.43 -4.33 0.79

Structure: CCc1cccc(NC(=O)CSC)c1

28
C11H13N3O
H -2.20 2.71 2.65
C -2.47 0.33 0.32
C 0.96 -1.64 -1.85
H 2.17 0.99 -0.06
C 4.57 0.38 -0.99
H -2.83 2.86 1.01
C -1.47 -0.51 -0.48
H -1.10 0.70 3.33
C 3.35 -0.31 -1.29
N 5.55 0.94 -0.75
N -0.20 -0.04 -0.39
H -2.55 -0.25 2.94
H 2.15 -2.92 -3.07
H 4.29 -1.75 -2.58
H -3.27 -0.34 0.63
H -0.11 0.75 0.24
C 2.16 -2.07 -2.41
H -0.98 -0.67 2.22
C -1.61 0.16 2.54
C 0.96 -0.53 -1.00
O -1.83 -1.46 -1.14
N -1.85 1.06 1.42
C 3.36 -1.42 -2.14
H 0.04 -2.15 -2.06
H -3.68 1.84 2.19
H -2.89 1.05 -0.39
C 2.16 0.13 -0.72
C -2.69 2.17 1.84

Structure: CN(C)CC(=O)Nc1cccc(C#N)c1

39
C14H22N2O
H -2.07 -1.66 -3.27
H 1.77 2.49 4.08
C 0.04 0.81 -0.23
H 0.76 -3.98 -2.51
H -1.58 -3.36 -3.18
H 0.99 0.40 -3.95
H -2.07 1.08 3.42
N -0.29 1.03 1.11
C 0.53 1.90 -0.96
H -0.16 3.69 4.83
C 0.87 1.74 -2.29
C 0.22 -0.59 -2.20
H -0.50 -1.24 -0.27
C 0.89 -2.99 -2.07
C 0.45 -1.99 -4.30
H -0.83 2.27 5.64
C -1.01 0.80 3.39
H 1.95 -2.73 -2.13
C -0.76 0.16 2.04
C 0.72 0.50 -2.91
O -1.02 -1.02 1.84
C -0.77 2.80 4.69
C 0.04 -1.97 -2.83
H 0.61 -3.05 -1.02
H 0.65 2.86 -0.47
H 1.25 2.58 -2.85
H 1.58 0.99 3.18
H 1.50 -1.74 -4.43
H 0.29 -2.99 -4.70
C -0.12 -0.42 -0.85
C -1.44 -2.37 -2.74
N -0.20 1.98 3.63
H -1.77 -2.42 -1.70
H -0.15 -1.30 -4.90
H -0.86 0.02 4.15
C 1.16 1.60 3.97
H 1.20 1.03 4.91
H -1.77 3.12 4.40
H -0.12 1.96 1.49

Structure: CN(C)CC(=O)Nc1cccc(C(C)(C)C)c1